## Reaction thermochemistry, calculated (isolated molecules, 298.15 K, ±0.03 eV)

reaction: type, heat of reaction (eV)
- O=C1C=CC=CC1[SiH3] + ClCl → O=C1C=CC=CC1([SiH3])Cl + Cl: chlorination of a saturated carbon, -1.054
- O=C1C=CC=CC1[SiH3] + CO → COC1(O)C=CC=CC1[SiH3]: addition of methanol to the carbonyl group, -0.066
- O=C1C=CC=CC1c1ccc(F)cc1 + O[N+](=O)[O-] → O=C1C=CC=CC1c1ccc(F)c([N+](=O)[O-])c1 + O: nitration of the aromatic ring with nitric acid, -1.012
- O=C1C=CC=CC1c1ccc(F)cc1 + CN → CN=C1C=CC=CC1c1ccc(F)cc1 + O: imine formation with methylamine, -0.083
- O=CC1C=CC=CC1=O + O → O=CC1CC(O)C=CC1=O: addition of water to the C=C bond, -0.271
- O=CC1C=CC=CC1=O + [H][H] → O=CC1C=CCCC1=O: hydrogenation of the C=C bond, -0.954
- C#CC1CC=CC(=O)C1 + C#N → C#CC1CC=CC(O)(C#N)C1: addition of hydrogen cyanide to the carbonyl group, -0.312
- C#CC1CC=CC(=O)C1 + CN → C#CC1CC=CC(=NC)C1 + O: imine formation with methylamine, -0.069
- C#CCC1CC=CC(=O)C1 + [H][H] → C#CCC1CC=CC(O)C1: hydrogenation of the C=O bond, -0.474
- C#CCC1CC=CC(=O)C1 + BrBr → C#CCC1CC(=O)C(Br)C(Br)C1: addition of bromine to the C=C bond, -1.060
- C=C(C)C1CC=CC(=O)C1 + C → C=CC1CC=CC(=O)C1 + CC: exchange of groups with methane, 0.228
- C=C(C)C1CC=CC(=O)C1 + ClCl → C=C(CCl)C1CC=CC(=O)C1 + Cl: chlorination of a saturated carbon, -1.192
- C=CCC1CC=CC(=O)C1 + CN → C=CCC1CC=CC(=NC)C1 + O: imine formation with methylamine, -0.051
- C=CCC1CC=CC(=O)C1 + BrBr → C=CCC1CC(=O)C(Br)C(Br)C1: addition of bromine to the C=C bond, -1.060
- CC#CC1CC=CC(=O)C1 + Br → CC#CC1CC(=O)CC(Br)C1: addition of hydrogen bromide to the C=C bond, -0.587
- CC#CC1CC=CC(=O)C1 + Br → CC#CC1CCC(Br)C(=O)C1: addition of hydrogen bromide to the C=C bond, -0.532
- CC(=O)C1CC=CC(=O)C1 + BrBr → CC(=O)C1CC(=O)C(Br)C(Br)C1: addition of bromine to the C=C bond, -1.052
- CC(=O)C1CC=CC(=O)C1 + [H][H] → CC(=O)C1CC=CC(O)C1: hydrogenation of the C=O bond, -0.503
- CC(=O)CC1CC=CC(=O)C1 + NO → CC(=O)CC1CC=CC(=NO)C1 + O: oxime formation, -0.518
- CC(=O)CC1CC=CC(=O)C1 + [H][H] → CC(=O)CC1CCCC(=O)C1: hydrogenation of the C=C bond, -1.096
- CC(=O)NC1CC=CC(=O)C1 + O → CC(=O)O + NC1CC=CC(=O)C1: hydrolysis of the C(=O)-N bond, 0.221
- CC(=O)NC1CC=CC(=O)C1 + Br → CC(=O)NC1CC(=O)CC(Br)C1: addition of hydrogen bromide to the C=C bond, -0.560
- CC(=O)OC1CC=CC(=O)C1 + ClCl → CC(=O)OC1CC(=O)C=CC1Cl + Cl: chlorination of a saturated carbon, -1.218
- CC(=O)OC1CC=CC(=O)C1 + CO → COC1(O)C=CCC(OC(C)=O)C1: addition of methanol to the carbonyl group, -0.258